Computed conformers of CSCNC(=O)c1cccc(C(F)(F)F)c1 (gas phase, atoms numbered as in the SMILES, hydrogens last, machine-learned potential, ±0.004 eV):

conformer: shape | ΔE (eV)
- 1: C1-S2-C3-N4 -65°; S2-C3-N4-C5 102°; C3-N4-C5-O6 6°; N4-C5-C7-C8 158°; C10-C11-C12-F13 -179° | 0.000
- 2: C1-S2-C3-N4 66°; S2-C3-N4-C5 -103°; C3-N4-C5-O6 -6°; N4-C5-C7-C8 -159°; C10-C11-C12-F13 101° | 0.000
- 3: C1-S2-C3-N4 -66°; S2-C3-N4-C5 106°; C3-N4-C5-O6 8°; N4-C5-C7-C8 -157°; C10-C11-C12-F13 35° | 0.007
- 4: C1-S2-C3-N4 -66°; S2-C3-N4-C5 109°; C3-N4-C5-O6 8°; N4-C5-C7-C8 -154°; C10-C11-C12-F13 -19° | 0.009
- 5: C1-S2-C3-N4 -66°; S2-C3-N4-C5 105°; C3-N4-C5-O6 9°; N4-C5-C7-C8 26°; C10-C11-C12-F13 85° | 0.021